Bond lengths and angles (computed, gas phase, atoms numbered as in the SMILES, hydrogens last)

C=C(C=O)[C@H]1OCCCS1

bond: length (Å)
- C1=C2: 1.336
- C2-C3: 1.476
- C3=O4: 1.210
- C2-C5: 1.495
- C5-O6: 1.403
- O6-C7: 1.421
- C7-C8: 1.519
- C8-C9: 1.521
- C9-S10: 1.810
- S10-C5: 1.823

angle: value (degrees)
- C1-C2-C3: 119.0
- C1-C2-C5: 123.2
- C3-C2-C5: 117.8
- C2-C3-O4: 124.2
- C2-C5-O6: 109.8
- C2-C5-S10: 107.8
- O6-C5-S10: 112.2
- C5-O6-C7: 112.0
- O6-C7-C8: 112.9
- C7-C8-C9: 111.8
- C8-C9-S10: 110.7
- C9-S10-C5: 95.3

Cc1nnccc1OCC(C)(C)C

bond: length (Å)
- C1-C2: 1.495
- C2:N3: 1.324
- N3:N4: 1.341
- N4:C5: 1.322
- C5:C6: 1.398
- C6:C7: 1.376
- C7-O8: 1.345
- O8-C9: 1.425
- C9-C10: 1.520
- C10-C11: 1.526
- C10-C12: 1.527
- C10-C13: 1.526
- C7:C2: 1.412

angle: value (degrees)
- C1-C2-N3: 117.5
- C1-C2-C7: 120.4
- N3-C2-C7: 122.1
- C2-N3-N4: 120.8
- N3-N4-C5: 118.5
- N4-C5-C6: 124.6
- C5-C6-C7: 116.3
- C6-C7-O8: 126.3
- C6-C7-C2: 117.7
- O8-C7-C2: 116.1
- C7-O8-C9: 117.2
- O8-C9-C10: 108.9
- C9-C10-C11: 109.9
- C9-C10-C12: 107.2